Electron affinities of radicals (computed, isolated molecules, 298.15 K, ±0.5 kcal/mol)

radical: anion | electron affinity (kcal/mol)
[CH2]C(=O)N=CC#CC: [CH2-]C(=O)N=CC#CC | 52.0
[CH2]C(=O)C=NC(C)=O: [CH2-]C(=O)C=NC(C)=O | 57.9
[CH2]C(=O)N=CC(C)=O: [CH2-]C(=O)N=CC(C)=O | 58.7
[CH2]C(=O)N=CC#N: [CH2-]C(=O)N=CC#N | 65.3
[CH2]C(=O)N=CC(C)(C)C: [CH2-]C(=O)N=CC(C)(C)C | 47.0
[CH2]C(=O)N=CC1CC1: [CH2-]C(=O)N=CC1CC1 | 46.1
[CH2]C(=O)N=CC1CO1: [CH2-]C(=O)N=CC1CO1 | 51.3
[CH2]C(=O)N=CCC#N: [CH2-]C(=O)N=CCC#N | 56.6
CC(=O)N=C[CH]C#N: CC(=O)N=C[CH-]C#N | 76.0